## Calculated geometry and vibrations (isolated molecules, Å, at the energy minimum)

### CC(=O)O/N=C\C=C\N(C)C, C7H12N2O2

23
CC(=O)O/N=C\C=C\N(C)C C7H12N2O2
C 0.810 2.810 0.455
H -1.741 3.924 0.265
H 1.111 -5.471 0.861
H -1.916 3.444 -1.431
H 1.127 3.848 0.400
O 2.177 -3.376 1.755
H 1.654 2.174 0.195
H -0.655 4.590 -0.966
O 0.762 -2.169 0.601
C 1.248 -3.381 0.996
H 0.622 -4.615 -0.631
N -0.344 -2.257 -0.291
H 0.684 0.193 0.454
H -1.554 -1.075 -1.308
H -1.575 1.271 -1.347
C -0.708 1.334 -0.698
C -0.710 -1.070 -0.627
H 0.508 2.583 1.483
C -1.196 3.698 -0.657
C 0.587 -4.612 0.455
C -0.157 0.191 -0.219
N -0.270 2.599 -0.482
H -0.462 -4.632 0.737

Harmonic vibrations (cm^-1): 36, 53, 70, 104, 152, 162, 178, 194, 208, 230, 247, 351, 358, 433, 492, 550, 557, 575, 576, 706, 832, 862, 887, 923, 973, 988, 1032, 1068, 1091, 1130, 1133, 1166, 1181, 1239, 1280, 1327, 1330, 1390, 1407, 1419, 1454, 1471, 1476, 1482, 1493, 1498, 1518, 1533, 1664, 1689, 1821, 3004, 3007, 3074, 3091, 3097, 3137, 3142, 3151, 3155, 3159, 3182, 3242
Zero-point energy: 119.3 kcal/mol
Entropy at 298.15 K (vibrations below 60 cm^-1 counted as 60): 467.1 J/(mol K)
Rotational constants (GHz): 3.119, 0.385, 0.346

### CC(=O)O/N=C/C=C/S, C5H7NO2S

16
CC(=O)O/N=C/C=C/S C5H7NO2S
C -1.518 1.418 -1.907
N -0.258 0.268 -0.315
H -0.522 -0.225 -2.841
C -1.535 0.102 -2.622
H 2.287 -2.757 2.629
O -0.848 1.486 -0.709
H -1.991 -0.662 -1.998
O -2.040 2.423 -2.290
H -2.101 0.236 -3.537
C 1.658 -0.530 2.593
H 0.325 1.412 1.296
S 2.526 -1.750 3.478
H 1.672 0.431 3.093
C 0.335 0.441 0.808
H 0.993 -1.620 0.900
C 1.018 -0.672 1.422

Harmonic vibrations (cm^-1): 50, 76, 80, 135, 192, 216, 241, 266, 311, 374, 409, 469, 571, 578, 621, 808, 818, 858, 949, 966, 992, 1004, 1032, 1068, 1188, 1246, 1270, 1314, 1371, 1408, 1472, 1483, 1619, 1667, 1836, 2703, 3074, 3133, 3152, 3173, 3184, 3184
Zero-point energy: 72.3 kcal/mol
Entropy at 298.15 K (vibrations below 60 cm^-1 counted as 60): 421.3 J/(mol K)
Rotational constants (GHz): 7.293, 0.377, 0.359

### CC(=O)O/N=C\C=C/S, C5H7NO2S

16
CC(=O)O/N=C\C=C/S C5H7NO2S
H 0.303 1.677 1.002
C 0.171 0.142 -3.210
H -0.557 0.933 -3.052
C -0.140 -0.369 1.667
N 0.134 0.533 -0.598
O -0.348 -2.139 -2.678
C -0.120 -1.023 -2.314
O -0.128 -0.804 -0.958
H 0.135 -0.215 -4.232
H -0.315 -1.375 1.320
C -0.159 -0.125 2.988
S 0.088 1.449 3.711
H -0.342 -0.933 3.680
H 0.023 1.027 4.975
C 0.107 0.661 0.680
H 1.148 0.559 -2.982

Harmonic vibrations (cm^-1): 21, 49, 97, 119, 144, 165, 192, 274, 348, 465, 519, 558, 570, 574, 704, 751, 755, 864, 920, 966, 978, 987, 1031, 1068, 1116, 1227, 1264, 1341, 1389, 1408, 1472, 1482, 1604, 1669, 1836, 2733, 3075, 3153, 3169, 3184, 3203, 3231
Zero-point energy: 72.4 kcal/mol
Entropy at 298.15 K (vibrations below 60 cm^-1 counted as 60): 423.9 J/(mol K)
Rotational constants (GHz): 5.329, 0.475, 0.437

### CC(=O)O/N=C\C=C\S, C5H7NO2S

16
CC(=O)O/N=C\C=C\S C5H7NO2S
C -1.672 2.313 1.372
H -1.466 1.767 2.289
C -0.268 -1.143 0.156
O 0.106 3.234 0.052
S 2.572 -3.030 -2.086
N -0.761 -0.036 0.578
H 2.990 -1.787 -2.353
H -0.799 -2.014 0.524
C 1.248 -2.579 -1.058
H -2.525 1.832 0.900
H 0.708 -3.439 -0.679
H 1.391 -0.464 -1.082
C 0.868 -1.336 -0.719
C -0.483 2.277 0.463
O -0.021 1.049 0.059
H -1.888 3.354 1.585

Harmonic vibrations (cm^-1): 38, 79, 107, 132, 186, 204, 218, 270, 321, 406, 500, 530, 549, 572, 673, 814, 824, 875, 923, 969, 981, 982, 1033, 1068, 1166, 1244, 1287, 1316, 1349, 1408, 1472, 1482, 1617, 1671, 1835, 2702, 3075, 3152, 3168, 3170, 3184, 3214
Zero-point energy: 72.6 kcal/mol
Entropy at 298.15 K (vibrations below 60 cm^-1 counted as 60): 418.2 J/(mol K)
Rotational constants (GHz): 4.261, 0.461, 0.417

### CC(=O)O/N=C/C=C/c1ccc([N+](=O)[O-])cc1, C11H10N2O4

27
CC(=O)O/N=C/C=C/c1ccc([N+](=O)[O-])cc1 C11H10N2O4
H 1.648 0.321 -0.964
C -4.475 2.243 -2.528
H 1.203 -1.897 2.680
H -0.466 0.672 -0.822
C 3.454 -0.284 -0.014
O -4.390 0.626 -0.675
C 3.213 -1.543 2.047
H 4.106 0.150 -0.755
H -3.834 2.961 -2.023
C -0.932 0.049 -0.071
H -3.839 1.646 -3.177
O 5.914 -1.639 2.154
O 6.129 -0.538 0.300
O -6.355 1.263 -1.405
C 1.245 -0.766 0.856
C -5.172 1.371 -1.530
H -2.912 -0.552 0.687
C -2.376 0.053 -0.039
C 2.076 -0.193 -0.115
N -3.010 0.780 -0.883
H 3.678 -2.060 2.871
C 4.000 -0.956 1.070
N 5.460 -1.052 1.183
C -0.213 -0.686 0.795
H -5.239 2.752 -3.105
H -0.747 -1.273 1.535
C 1.834 -1.445 1.928

Harmonic vibrations (cm^-1): 17, 36, 40, 54, 60, 114, 128, 139, 190, 192, 220, 237, 320, 327, 380, 390, 416, 438, 502, 512, 536, 570, 571, 631, 646, 686, 696, 762, 839, 843, 849, 855, 879, 891, 963, 985, 996, 997, 1007, 1032, 1034, 1068, 1123, 1134, 1180, 1202, 1236, 1244, 1283, 1322, 1343, 1346, 1378, 1384, 1408, 1445, 1472, 1483, 1535, 1584, 1631, 1648, 1651, 1685, 1841, 3074, 3136, 3151, 3151, 3184, 3189, 3190, 3204, 3236, 3237
Zero-point energy: 124.9 kcal/mol
Entropy at 298.15 K (vibrations below 60 cm^-1 counted as 60): 538.0 J/(mol K)
Rotational constants (GHz): 2.244, 0.114, 0.109

### CC(=O)O/N=C\C=C\c1ccc([N+](=O)[O-])cc1, C11H10N2O4

27
CC(=O)O/N=C\C=C\c1ccc([N+](=O)[O-])cc1 C11H10N2O4
C -1.809 0.169 -2.749
O 1.829 1.744 2.273
C 0.557 -0.168 0.937
N 1.983 0.461 2.831
H 3.774 3.231 4.542
H 4.063 1.600 3.872
H -0.616 1.036 -1.215
C 1.337 -0.403 2.134
C -0.057 -1.186 0.309
C 3.310 2.334 4.149
H 0.499 0.847 0.575
C -2.195 -2.223 -2.589
C 2.504 2.733 2.953
H -1.286 -3.192 -0.914
H 2.674 1.870 4.898
C -0.855 -1.088 -0.912
H 1.419 -1.412 2.520
O -3.283 0.120 -5.017
O -3.652 -2.010 -4.858
C -1.054 0.122 -1.590
H 0.039 -2.183 0.727
C -2.367 -1.008 -3.229
H -1.969 1.092 -3.284
H -2.644 -3.113 -2.999
O 2.393 3.844 2.525
C -1.435 -2.252 -1.428
N -3.162 -0.963 -4.463

Harmonic vibrations (cm^-1): 15, 36, 41, 54, 58, 124, 132, 134, 175, 193, 202, 248, 310, 322, 380, 415, 465, 468, 516, 539, 549, 555, 573, 639, 669, 696, 703, 762, 836, 844, 852, 867, 882, 891, 929, 979, 984, 996, 1008, 1032, 1033, 1068, 1123, 1134, 1160, 1202, 1234, 1247, 1297, 1324, 1334, 1347, 1365, 1384, 1409, 1443, 1472, 1482, 1534, 1584, 1636, 1648, 1655, 1682, 1839, 3074, 3145, 3152, 3173, 3184, 3188, 3203, 3223, 3235, 3236
Zero-point energy: 125.1 kcal/mol
Entropy at 298.15 K (vibrations below 60 cm^-1 counted as 60): 537.0 J/(mol K)
Rotational constants (GHz): 1.456, 0.136, 0.125